**Calculated deprotonation enthalpies (isolated molecules, 298.15 K, ±0.5 kcal/mol)**

**NC(=O)c1cnnc2c(OC(=O)c3ccccc3)c(F)[nH]c12**

ion formed	atom	deprotonation enthalpy (kcal/mol)
NC(=O)c1cnnc2c(OC(=O)c3ccccc3)c(F)[n-]c12	N	314.0
[NH-]C(=O)c1cnnc2c(OC(=O)c3ccccc3)c(F)[nH]c12	N	334.2

**NC(=O)c1cnnc2ccccc12**

ion formed	atom	deprotonation enthalpy (kcal/mol)
[NH-]C(=O)c1cnnc2ccccc12	N	343.1

**NC(=O)c1cnncn1**

ion formed	atom	deprotonation enthalpy (kcal/mol)
[NH-]C(=O)c1cnncn1	N	347.6

**NC(=O)c1cnnnc1**

ion formed	atom	deprotonation enthalpy (kcal/mol)
[NH-]C(=O)c1cnnnc1	N	336.2

**NC(=O)c1cnon1**

ion formed	atom	deprotonation enthalpy (kcal/mol)
[NH-]C(=O)c1cnon1	N	346.1

**NC(=O)c1cnsc1**

ion formed	atom	deprotonation enthalpy (kcal/mol)
[NH-]C(=O)c1cnsc1	N	348.3